A distorted molecule, calculated positions (Å), relaxed positions (Å), forces (kJ/mol/Å, ±0.9) and work on the way back, half of force times distance (kJ/mol). Atoms in the order of the SMILES, hydrogens last

C/C=C\COS(=O)(=O)O

| atom | x (Å) | y (Å) | z (Å) | x0 (Å) | y0 (Å) | z0 (Å) | Fx (kJ/mol/Å) | Fy (kJ/mol/Å) | Fz (kJ/mol/Å) | work (kJ/mol) |
| --- | --- | --- | --- | --- | --- | --- | --- | --- | --- | --- |
| C1 | 1.619 | -0.772 | -1.061 | 1.514 | -0.858 | -1.235 | -403.3 | -238.1 | -514.4 | 76.2 |
| C2 | 1.323 | 0.613 | -0.758 | 1.305 | 0.547 | -0.770 | 1482.6 | -446.8 | -10.5 | 1.5 |
| C3 | 0.303 | 1.185 | -0.610 | 0.145 | 1.158 | -0.499 | -1341.2 | 825.5 | 397.7 | 116.9 |
| C4 | -1.249 | 0.612 | -0.627 | -1.212 | 0.544 | -0.615 | 349.3 | -68.4 | -256.8 | 7.2 |
| O5 | -1.782 | 0.688 | 0.631 | -1.888 | 0.478 | 0.674 | -52.6 | -254.0 | 337.0 | 36.7 |
| S6 | -1.282 | -0.631 | 1.884 | -1.318 | -0.539 | 1.726 | 497.8 | -16.6 | -1425.0 | 102.9 |
| O7 | -2.200 | -0.803 | 2.796 | -2.295 | -0.667 | 2.728 | -682.6 | -77.4 | 704.1 | 3.2 |
| O8 | -0.871 | -1.710 | 0.966 | -0.780 | -1.654 | 1.029 | -39.4 | 203.2 | 257.3 | 12.0 |
| O9 | -0.169 | 0.184 | 2.397 | -0.131 | 0.261 | 2.378 | -443.4 | -167.6 | 785.3 | -22.3 |
| H10 | 0.533 | -1.346 | -0.996 | 0.601 | -1.446 | -1.237 | 292.3 | 81.2 | -7.8 | 6.8 |
| H11 | 2.353 | -1.301 | -0.508 | 2.232 | -1.362 | -0.587 | 61.4 | -6.1 | 37.6 | -5.0 |
| H12 | 1.850 | -0.822 | -2.333 | 1.939 | -0.857 | -2.240 | -20.8 | -12.7 | 353.9 | 15.8 |
| H13 | 2.447 | 1.121 | -0.529 | 2.207 | 1.143 | -0.662 | -302.1 | -51.3 | -47.4 | 38.8 |
| H14 | 0.273 | 2.238 | -0.042 | 0.163 | 2.191 | -0.174 | 15.4 | -188.3 | -171.5 | 14.9 |
| H15 | -1.882 | 1.314 | -1.178 | -1.874 | 1.174 | -1.202 | 32.9 | -24.7 | -32.6 | 2.3 |
| H16 | -1.107 | -0.405 | -1.249 | -1.188 | -0.454 | -1.039 | -117.6 | 174.8 | 183.0 | 19.7 |
| H17 | 0.466 | 0.450 | 1.912 | 0.579 | 0.339 | 1.722 | 671.2 | 267.4 | -590.0 | 79.1 |

Sum of the work: 506.6 kJ/mol. Energy above the relaxed shape: 532.1 kJ/mol